Bond strengths, calculated (isolated molecules, 298.15 K, from a machine-learned potential, ±0.6 kcal/mol):

**COc1cccc(C(=O)CCO)c1**

bond	radicals formed	bond dissociation enthalpy (kcal/mol)
C-O	[CH3] (methyl radical) + [O]c1cccc(C(=O)CCO)c1	66.9
C-C	[CH2]C(=O)c1cccc(OC)c1 + [CH2]O	83.6
C-C	COc1cccc([C]=O)c1 + [CH2]CO	87.0
C-H	COc1cccc(C(=O)[CH]CO)c1 + [H] (hydrogen atom)	94.1
C-H	COc1cccc(C(=O)C[CH]O)c1 + [H] (hydrogen atom)	95.1
C-O	[CH2]CC(=O)c1cccc(OC)c1 + [OH] (hydroxyl radical)	96.4
C-H	[CH2]Oc1cccc(C(=O)CCO)c1 + [H] (hydrogen atom)	98.3
C-C	COc1c[c]ccc1 + O=[C]CCO	99.7
C-O	C[O] (methoxy radical) + O=C(CCO)c1c[c]ccc1	102.7
O-H	COc1cccc(C(=O)CC[O])c1 + [H] (hydrogen atom)	107.5
C-H	COc1cc[c]c(C(=O)CCO)c1 + [H] (hydrogen atom)	112.9
C-H	COc1c[c]cc(C(=O)CCO)c1 + [H] (hydrogen atom)	113.0
C-H	COc1[c]ccc(C(=O)CCO)c1 + [H] (hydrogen atom)	113.5
C-H	COc1[c]c(C(=O)CCO)ccc1 + [H] (hydrogen atom)	114.7

**COc1cccc(C(=O)CF)c1**

bond	radicals formed	bond dissociation enthalpy (kcal/mol)
C-O	[CH3] (methyl radical) + [O]c1cccc(C(=O)CF)c1	67.0
C-C	COc1cccc([C]=O)c1 + [CH2]F	81.7
C-H	COc1cccc(C(=O)[CH]F)c1 + [H] (hydrogen atom)	90.8
C-C	COc1c[c]ccc1 + O=[C]CF	98.0
C-H	[CH2]Oc1cccc(C(=O)CF)c1 + [H] (hydrogen atom)	98.3
C-F	[CH2]C(=O)c1cccc(OC)c1 + [F] (fluorine atom)	102.5
C-O	C[O] (methoxy radical) + O=C(CF)c1c[c]ccc1	102.6
C-H	COc1cc[c]c(C(=O)CF)c1 + [H] (hydrogen atom)	112.5
C-H	COc1[c]c(C(=O)CF)ccc1 + [H] (hydrogen atom)	112.7
C-H	COc1c[c]cc(C(=O)CF)c1 + [H] (hydrogen atom)	113.1
C-H	COc1[c]ccc(C(=O)CF)c1 + [H] (hydrogen atom)	113.5

**COc1cccc(C(=O)CNC(C)=O)c1**

bond	radicals formed	bond dissociation enthalpy (kcal/mol)
C-O	[CH3] (methyl radical) + CC(=O)NCC(=O)c1cccc([O])c1	66.8
C-C	COc1cccc([C]=O)c1 + [CH2]NC(C)=O	79.1
C-H	COc1cccc(C(=O)[CH]NC(C)=O)c1 + [H] (hydrogen atom)	80.5
C-C	COc1cccc(C(=O)CN[C]=O)c1 + [CH3] (methyl radical)	88.5
C-N	[CH2]C(=O)c1cccc(OC)c1 + CC([NH])=O	91.2
C-N	COc1cccc(C(=O)C[NH])c1 + C[C]=O (acetyl radical)	97.1
C-H	[CH2]C(=O)NCC(=O)c1cccc(OC)c1 + [H] (hydrogen atom)	97.9
C-H	[CH2]Oc1cccc(C(=O)CNC(C)=O)c1 + [H] (hydrogen atom)	98.1
C-C	COc1c[c]ccc1 + CC(=O)NC[C]=O	100.9
C-O	C[O] (methoxy radical) + CC(=O)NCC(=O)c1c[c]ccc1	102.1
N-H	COc1cccc(C(=O)C[N]C(C)=O)c1 + [H] (hydrogen atom)	109.9
C-H	COc1[c]c(C(=O)CNC(C)=O)ccc1 + [H] (hydrogen atom)	112.0
C-H	COc1c[c]cc(C(=O)CNC(C)=O)c1 + [H] (hydrogen atom)	112.5
C-H	COc1[c]ccc(C(=O)CNC(C)=O)c1 + [H] (hydrogen atom)	113.0
C-H	COc1cc[c]c(C(=O)CNC(C)=O)c1 + [H] (hydrogen atom)	113.5

**COc1cccc(C(=O)CS(C)(=O)=O)c1**

bond	radicals formed	bond dissociation enthalpy (kcal/mol)
C-S	[CH2]C(=O)c1cccc(OC)c1 + C[S](=O)=O	65.0
C-O	[CH3] (methyl radical) + CS(=O)(=O)CC(=O)c1cccc([O])c1	67.7
C-S	COc1cccc(C(=O)C[S](=O)=O)c1 + [CH3] (methyl radical)	74.1
C-C	COc1cccc([C]=O)c1 + [CH2]S(C)(=O)=O	85.8
C-H	[CH2]Oc1cccc(C(=O)CS(C)(=O)=O)c1 + [H] (hydrogen atom)	98.4
C-H	COc1cccc(C(=O)[CH]S(C)(=O)=O)c1 + [H] (hydrogen atom)	98.8
C-C	COc1c[c]ccc1 + CS(=O)(=O)C[C]=O	101.4
C-O	C[O] (methoxy radical) + CS(=O)(=O)CC(=O)c1c[c]ccc1	102.8
C-H	[CH2]S(=O)(=O)CC(=O)c1cccc(OC)c1 + [H] (hydrogen atom)	104.6
C-H	COc1[c]c(C(=O)CS(C)(=O)=O)ccc1 + [H] (hydrogen atom)	112.2
C-H	COc1c[c]cc(C(=O)CS(C)(=O)=O)c1 + [H] (hydrogen atom)	112.9
C-H	COc1cc[c]c(C(=O)CS(C)(=O)=O)c1 + [H] (hydrogen atom)	113.1
C-H	COc1[c]ccc(C(=O)CS(C)(=O)=O)c1 + [H] (hydrogen atom)	113.6

**COc1cccc(C(=O)CSC)c1**

bond	radicals formed	bond dissociation enthalpy (kcal/mol)
C-O	[CH3] (methyl radical) + CSCC(=O)c1cccc([O])c1	66.5
C-S	[CH2]C(=O)c1cccc(OC)c1 + C[S]	67.4
C-S	COc1cccc(C(=O)C[S])c1 + [CH3] (methyl radical)	75.1
C-C	COc1cccc([C]=O)c1 + [CH2]SC	76.6
C-H	COc1cccc(C(=O)[CH]SC)c1 + [H] (hydrogen atom)	83.9
C-H	[CH2]SCC(=O)c1cccc(OC)c1 + [H] (hydrogen atom)	95.3
C-H	[CH2]Oc1cccc(C(=O)CSC)c1 + [H] (hydrogen atom)	98.1
C-C	COc1c[c]ccc1 + CSC[C]=O	98.8
C-O	C[O] (methoxy radical) + CSCC(=O)c1c[c]ccc1	102.5
C-H	COc1[c]c(C(=O)CSC)ccc1 + [H] (hydrogen atom)	111.8
C-H	COc1cc[c]c(C(=O)CSC)c1 + [H] (hydrogen atom)	112.5
C-H	COc1c[c]cc(C(=O)CSC)c1 + [H] (hydrogen atom)	112.9
C-H	COc1[c]ccc(C(=O)CSC)c1 + [H] (hydrogen atom)	113.5

**CS(=O)(=O)CC(=O)c1cccc(CO)c1**

bond	radicals formed	bond dissociation enthalpy (kcal/mol)
C-S	C[S](=O)=O + [CH2]C(=O)c1cccc(CO)c1	65.4
C-S	[CH3] (methyl radical) + O=C(C[S](=O)=O)c1cccc(CO)c1	74.1
C-O	[CH2]c1cccc(C(=O)CS(C)(=O)=O)c1 + [OH] (hydroxyl radical)	81.9
C-H	CS(=O)(=O)CC(=O)c1cccc([CH]O)c1 + [H] (hydrogen atom)	83.2
C-C	[CH2]S(C)(=O)=O + O=[C]c1cccc(CO)c1	86.1
C-H	CS(=O)(=O)[CH]C(=O)c1cccc(CO)c1 + [H] (hydrogen atom)	99.6
C-C	CS(=O)(=O)CC(=O)c1c[c]ccc1 + [CH2]O	99.9
C-C	CS(=O)(=O)C[C]=O + OCc1c[c]ccc1	101.3
C-H	[CH2]S(=O)(=O)CC(=O)c1cccc(CO)c1 + [H] (hydrogen atom)	104.6
O-H	CS(=O)(=O)CC(=O)c1cccc(C[O])c1 + [H] (hydrogen atom)	105.4
C-H	CS(=O)(=O)CC(=O)c1[c]c(CO)ccc1 + [H] (hydrogen atom)	112.0
C-H	CS(=O)(=O)CC(=O)c1[c]ccc(CO)c1 + [H] (hydrogen atom)	112.7
C-H	CS(=O)(=O)CC(=O)c1cc[c]c(CO)c1 + [H] (hydrogen atom)	112.7
C-H	CS(=O)(=O)CC(=O)c1c[c]cc(CO)c1 + [H] (hydrogen atom)	112.9

**CS(=O)(=O)CC(=O)c1cccc(F)c1**

bond	radicals formed	bond dissociation enthalpy (kcal/mol)
C-S	C[S](=O)=O + [CH2]C(=O)c1cccc(F)c1	64.7
C-S	[CH3] (methyl radical) + O=C(C[S](=O)=O)c1cccc(F)c1	74.3
C-C	[CH2]S(C)(=O)=O + O=[C]c1cccc(F)c1	85.8
C-H	CS(=O)(=O)[CH]C(=O)c1cccc(F)c1 + [H] (hydrogen atom)	99.0
C-C	CS(=O)(=O)C[C]=O + Fc1c[c]ccc1	100.4
C-H	[CH2]S(=O)(=O)CC(=O)c1cccc(F)c1 + [H] (hydrogen atom)	104.7
C-H	CS(=O)(=O)CC(=O)c1[c]ccc(F)c1 + [H] (hydrogen atom)	113.2
C-H	CS(=O)(=O)CC(=O)c1c[c]cc(F)c1 + [H] (hydrogen atom)	113.6
C-H	CS(=O)(=O)CC(=O)c1[c]c(F)ccc1 + [H] (hydrogen atom)	115.1
C-H	CS(=O)(=O)CC(=O)c1cc[c]c(F)c1 + [H] (hydrogen atom)	115.5
C-F	CS(=O)(=O)CC(=O)c1c[c]ccc1 + [F] (fluorine atom)	126.2

**CS(=O)(=O)CC(=O)c1cccc(N)c1**

bond	radicals formed	bond dissociation enthalpy (kcal/mol)
C-S	C[S](=O)=O + [CH2]C(=O)c1cccc(N)c1	65.1
C-S	[CH3] (methyl radical) + Nc1cccc(C(=O)C[S](=O)=O)c1	74.1
C-C	[CH2]S(C)(=O)=O + Nc1cccc([C]=O)c1	85.8
N-H	CS(=O)(=O)CC(=O)c1cccc([NH])c1 + [H] (hydrogen atom)	92.5
C-H	CS(=O)(=O)[CH]C(=O)c1cccc(N)c1 + [H] (hydrogen atom)	99.0
C-C	CS(=O)(=O)C[C]=O + Nc1c[c]ccc1	101.4
C-H	[CH2]S(=O)(=O)CC(=O)c1cccc(N)c1 + [H] (hydrogen atom)	104.7
C-N	CS(=O)(=O)CC(=O)c1c[c]ccc1 + [NH2] (amino radical)	105.0
C-H	CS(=O)(=O)CC(=O)c1c[c]cc(N)c1 + [H] (hydrogen atom)	112.8
C-H	CS(=O)(=O)CC(=O)c1[c]c(N)ccc1 + [H] (hydrogen atom)	112.8
C-H	CS(=O)(=O)CC(=O)c1[c]ccc(N)c1 + [H] (hydrogen atom)	113.2
C-H	CS(=O)(=O)CC(=O)c1cc[c]c(N)c1 + [H] (hydrogen atom)	113.4